## Calculated conformers (isolated molecules, atoms numbered as in the SMILES, hydrogens last, from a machine-learned potential, ±0.4 kJ/mol)

### O=C(Nc1nnco1)[C@@]12CCCC[C@@H]1CC[C@@H]2C(F)F

conformer: shape | ΔE (kJ/mol)
1: O1-C2-N3-C4 -5°; C2-N3-C4-N5 -145°; O1-C2-C9-C10 -130°; C16-C17-C18-F19 64°; C2 on C9 axial; C17 on C9 equatorial; C15 on C14 axial | 0.00
2: O1-C2-N3-C4 -6°; C2-N3-C4-N5 -143°; O1-C2-C9-C10 47°; C16-C17-C18-F19 -49°; C2 on C9 axial; C17 on C9 equatorial; C15 on C14 axial | 2.28
3: O1-C2-N3-C4 -4°; C2-N3-C4-N5 -160°; O1-C2-C9-C10 -164°; C16-C17-C18-F19 -55°; C2 on C9 axial; C17 on C9 equatorial; C15 on C14 axial | 5.23
4: O1-C2-N3-C4 -7°; C2-N3-C4-N5 -144°; O1-C2-C9-C10 -125°; C16-C17-C18-F19 -61° | 16.02
5: O1-C2-N3-C4 0°; C2-N3-C4-N5 9°; O1-C2-C9-C10 -108°; C16-C17-C18-F19 60° | 19.97

### O=C(Nc1nnco1)[C@@]12CCCC[C@@H]1CC[C@H]2C(F)F

1: O1-C2-N3-C4 -3°; C2-N3-C4-N5 -160°; O1-C2-C9-C10 52°; C16-C17-C18-F19 59°; C2 on C9 axial; C17 on C9 equatorial; C15 on C14 axial | 0.00
2: O1-C2-N3-C4 5°; C2-N3-C4-N5 148°; O1-C2-C9-C10 47°; C16-C17-C18-F19 -59°; C2 on C9 axial; C17 on C9 equatorial; C15 on C14 axial | 0.45
3: O1-C2-N3-C4 10°; C2-N3-C4-N5 146°; O1-C2-C9-C10 26°; C16-C17-C18-F19 -178°; C2 on C9 axial; C17 on C9 equatorial; C15 on C14 axial | 6.02
4: O1-C2-N3-C4 0°; C2-N3-C4-N5 2°; O1-C2-C9-C10 -125°; C16-C17-C18-F19 -71°; C2 on C9 axial; C17 on C9 equatorial; C15 on C14 axial | 16.92
5: O1-C2-N3-C4 -3°; C2-N3-C4-N5 12°; O1-C2-C9-C10 -156°; C16-C17-C18-F19 -58° | 17.74